Calculated vibrations of CC(=O)ONCc1ccc(F)cc1, C9H10FNO2 (isolated molecules, harmonic)

Vibrational wavenumbers, cm⁻¹: 28, 33, 41, 74, 98, 135, 202, 309, 331, 370, 417, 422, 427, 446, 505, 579, 615, 644, 657, 723, 767, 830, 840, 848, 864, 942, 947, 967, 977, 1017, 1035, 1048, 1070, 1107, 1144, 1177, 1233, 1266, 1270, 1302, 1321, 1342, 1368, 1406, 1450, 1477, 1481, 1487, 1516, 1553, 1645, 1659, 1799, 3061, 3065, 3115, 3145, 3177, 3183, 3183, 3215, 3218, 3410
Zero-point energy: 112.9 kcal/mol
Entropy at 298.15 K (vibrations below 60 cm^-1 counted as 60): 462.5 J/(mol K)
Rotational constants (GHz): 1.281, 0.556, 0.484